## Reaction enthalpies from bond strengths (computed, isolated molecules, 298.15 K, bond dissociation enthalpies in kJ/mol, ±2 kJ/mol)

OCCn1cccn1 + OO -> OCO + OCn1cccn1: ΔH -236.3 kJ/mol
  broken: C-C in OCCn1cccn1 349.1, O-O in OO 209.5
  formed: C-O in OCO 412.8, C-O in OCn1cccn1 382.1